Computed reaction enthalpies from bond strengths (isolated molecules, 298.15 K, bond dissociation enthalpies in kJ/mol, machine-learned potential, ±2 kJ/mol):

CCc1ccc(N(C)C)o1 + OO → CO + CN(C)c1ccc(CO)o1; broken C-C in CCc1ccc(N(C)C)o1 302.4, O-O in OO 209.5; formed C-O in CO 384.1, C-O in CN(C)c1ccc(CO)o1 317.6; ΔH 511.9 - 701.7 = -189.8 kJ/mol

Brc1cc(C2CC2)on1 + C → CC1CC1 + Brc1ccon1; broken C-C in Brc1cc(C2CC2)on1 511.4, C-H in C 438.0; formed C-C in CC1CC1 412.3, C-H in Brc1ccon1 496.5; ΔH 949.4 - 908.8 = 40.6 kJ/mol

CCCNC(=O)c1ccccc1 + BrBr → O=C(NCCCBr)c1ccccc1 + Br; broken C-H in CCCNC(=O)c1ccccc1 424.0, Br-Br in BrBr 192.5; formed C-Br in O=C(NCCCBr)c1ccccc1 303.2, H-Br in Br 364.7; ΔH 616.5 - 667.9 = -51.4 kJ/mol